Proton affinities of CS(=O)(=O)C1C=C1[N+](=O)[O-] (computed, isolated molecules, 298.15 K, from a machine-learned potential, ±0.02 eV)

ion formed,atom,proton affinity (eV)
CS(=O)(=[OH+])C1C=C1[N+](=O)[O-],O,8.340